# Computed geometry of C#CCC(=O)Nc1cccc(C#N)c1, C11H8N2O (gas phase, Å, at the energy minimum)

22
C#CCC(=O)Nc1cccc(C#N)c1 C11H8N2O
H 0.20 1.27 -2.12
C -0.33 0.04 -0.45
H -1.13 -1.27 1.06
H -1.83 0.69 -3.41
C 2.91 1.22 1.15
H 0.84 -0.16 1.23
C -2.41 -1.16 -0.65
C -0.53 0.59 -1.72
N -4.15 -2.78 0.38
C -3.38 -2.06 -0.08
C -1.68 0.26 -2.43
C 1.84 1.14 0.06
N 0.80 0.31 0.34
C 2.46 -0.29 3.30
H 3.85 0.94 0.67
H 2.28 -0.89 4.16
O 1.97 1.79 -0.95
C -1.27 -0.84 0.08
H -3.51 -0.86 -2.47
C -2.63 -0.61 -1.91
H 3.00 2.27 1.42
C 2.69 0.40 2.34

Rotational constants (GHz): 1.228, 0.385, 0.293